Calculated positions (Å), relaxed molecules. Atoms in the order of the SMILES, hydrogens last

# CS(=O)(=O)[C@H]1C(=O)OC[C@@H]1CF

Bonds of each atom but hydrogen, with their lengths:
C1: S2 1.758, H13 1.086, H14 1.087, H15 1.088
S2: C1 1.758, O3 1.435, O4 1.432, C5 1.789
O3: S2 1.435
O4: S2 1.432
C5: S2 1.789, C6 1.522, C10 1.529, H16 1.091
C6: C5 1.522, O7 1.196, O8 1.345
O7: C6 1.196
O8: C6 1.345, C9 1.435
C9: O8 1.435, C10 1.530, H17 1.086, H18 1.088
C10: C5 1.529, C9 1.530, C11 1.510, H19 1.092
C11: C10 1.510, F12 1.390, H20 1.087, H21 1.090
F12: C11 1.390

Double bonds: S2=O3, S2=O4, C6=O7

Angles: C1–S2–O3 109°, C1–S2–O4 109°, C1–S2–C5 105°, O3–S2–O4 120°, O3–S2–C5 106°, O4–S2–C5 107°, S2–C5–C6 113°, S2–C5–C10 110°, C6–C5–C10 104°, C5–C6–O7 127°, C5–C6–O8 109°, O7–C6–O8 123°, C6–O8–C9 111°, O8–C9–C10 106°, C5–C10–C9 102°, C5–C10–C11 114°, C9–C10–C11 114°, C10–C11–F12 109°

atom,x (Å),y (Å),z (Å)
C1,2.814,0.578,-0.656
S2,1.642,-0.118,0.454
O3,1.644,0.642,1.671
O4,1.828,-1.537,0.504
C5,0.051,0.184,-0.307
C6,-0.126,-0.549,-1.629
O7,0.633,-0.573,-2.553
O8,-1.312,-1.183,-1.634
C9,-2.064,-0.886,-0.448
C10,-1.059,-0.372,0.585
C11,-1.640,0.639,1.545
F12,-2.103,1.737,0.830
H13,2.652,1.650,-0.711
H14,2.699,0.102,-1.626
H15,3.786,0.360,-0.219
H16,-0.049,1.258,-0.468
H17,-2.560,-1.801,-0.139
H18,-2.804,-0.127,-0.694
H19,-0.666,-1.213,1.160
H20,-0.883,0.986,2.243
H21,-2.487,0.220,2.089

# C=CC/C=C/C=C\C=C\CC(C)=O

Bonds of each atom but hydrogen, with their lengths:
C1: C2 1.333, H14 1.080, H15 1.081
C2: C1 1.333, C3 1.501, H16 1.085
C3: C2 1.501, C4 1.499, H17 1.093, H18 1.093
C4: C3 1.499, C5 1.342, H19 1.086
C5: C4 1.342, C6 1.450, H20 1.084
C6: C5 1.450, C7 1.349, H21 1.085
C7: C6 1.349, C8 1.449, H22 1.084
C8: C7 1.449, C9 1.341, H23 1.084
C9: C8 1.341, C10 1.490, H24 1.082
C10: C9 1.490, C11 1.520, H25 1.097, H26 1.092
C11: C10 1.520, C12 1.507, O13 1.210
C12: C11 1.507, H27 1.090, H28 1.085, H29 1.091
O13: C11 1.210

Double bonds: C1=C2, C4=C5, C6=C7, C8=C9, C11=O13

Angles: C1–C2–C3 124°, C2–C3–C4 112°, C3–C4–C5 124°, C4–C5–C6 123°, C5–C6–C7 126°, C6–C7–C8 126°, C7–C8–C9 123°, C8–C9–C10 124°, C9–C10–C11 114°, C10–C11–C12 116°, C10–C11–O13 122°, C12–C11–O13 122°

atom,x (Å),y (Å),z (Å)
C1,1.078,4.173,-4.581
C2,0.560,3.486,-3.563
C3,0.874,2.048,-3.269
C4,1.528,1.884,-1.930
C5,1.023,1.155,-0.923
C6,1.682,1.017,0.361
C7,1.245,0.285,1.407
C8,0.030,-0.504,1.450
C9,-0.337,-1.221,2.522
C10,-1.579,-2.043,2.578
C11,-1.339,-3.480,3.011
C12,-2.474,-4.440,2.765
O13,-0.305,-3.828,3.534
H14,0.828,5.211,-4.744
H15,1.763,3.710,-5.278
H16,-0.120,3.978,-2.876
H17,-0.043,1.454,-3.291
H18,1.532,1.665,-4.053
H19,2.468,2.408,-1.783
H20,0.082,0.641,-1.080
H21,2.617,1.556,0.472
H22,1.850,0.270,2.306
H23,-0.607,-0.517,0.573
H24,0.296,-1.234,3.400
H25,-2.286,-1.631,3.308
H26,-2.103,-2.037,1.620
H27,-3.418,-4.012,3.101
H28,-2.282,-5.380,3.272
H29,-2.563,-4.617,1.692

# Cc1ccc(CC(=O)/N=C\C2CCC2)cc1

Bonds of each atom but hydrogen, with their lengths:
C1: C2 1.502, H17 1.090, H18 1.089, H19 1.088
C2: C1 1.502, C3 1.392, C16 1.398
C3: C2 1.392, C4 1.392, H20 1.083
C4: C3 1.392, C5 1.391, H21 1.082
C5: C4 1.391, C6 1.508, C15 1.397
C6: C5 1.508, C7 1.518, H22 1.087, H23 1.088
C7: C6 1.518, O8 1.209, N9 1.402
O8: C7 1.209
N9: C7 1.402, C10 1.271
C10: N9 1.271, C11 1.486, H24 1.091
C11: C10 1.486, C12 1.551, C14 1.550, H25 1.089
C12: C11 1.551, C13 1.543, H26 1.090, H27 1.087
C13: C12 1.543, C14 1.543, H28 1.087, H29 1.088
C14: C11 1.550, C13 1.543, H30 1.091, H31 1.086
C15: C5 1.397, C16 1.388, H32 1.084
C16: C2 1.398, C15 1.388, H33 1.083

Double bonds: C7=O8, N9=C10
Aromatic bonds: C2:C3, C2:C16, C3:C4, C4:C5, C5:C15, C15:C16

Angles: C1–C2–C3 121°, C1–C2–C16 121°, C3–C2–C16 118°, C2–C3–C4 121°, C3–C4–C5 121°, C4–C5–C6 121°, C4–C5–C15 118°, C6–C5–C15 120°, C5–C6–C7 110°, C6–C7–O8 123°, C6–C7–N9 114°, O8–C7–N9 123°, C7–N9–C10 121°, N9–C10–C11 128°, C10–C11–C12 117°, C10–C11–C14 117°, C12–C11–C14 88°, C11–C12–C13 88°, C12–C13–C14 88°, C11–C14–C13 88°, C5–C15–C16 121°, C2–C16–C15 121°

atom,x (Å),y (Å),z (Å)
C1,-2.993,-0.129,2.475
C2,-2.288,0.384,1.252
C3,-2.538,-0.154,-0.007
C4,-1.895,0.339,-1.139
C5,-0.991,1.392,-1.043
C6,-0.274,1.927,-2.257
C7,1.163,1.439,-2.276
O8,2.109,2.150,-2.029
N9,1.297,0.103,-2.678
C10,1.588,-0.812,-1.845
C11,1.789,-0.685,-0.378
C12,0.946,-1.615,0.533
C13,2.191,-1.794,1.427
C14,3.053,-1.348,0.227
C15,-0.730,1.929,0.220
C16,-1.367,1.431,1.348
H17,-3.730,0.592,2.830
H18,-2.290,-0.305,3.288
H19,-3.511,-1.062,2.265
H20,-3.244,-0.969,-0.107
H21,-2.104,-0.095,-2.108
H22,-0.774,1.593,-3.163
H23,-0.243,3.014,-2.240
H24,1.698,-1.819,-2.249
H25,1.707,0.352,-0.057
H26,0.697,-2.540,0.012
H27,0.043,-1.189,0.964
H28,2.378,-2.778,1.850
H29,2.213,-1.054,2.224
H30,3.364,-2.203,-0.375
H31,3.910,-0.705,0.406
H32,-0.021,2.743,0.314
H33,-1.153,1.864,2.317